## Conformers (computed, isolated molecules, atoms numbered as in the SMILES, hydrogens last, ±0.4 kJ/mol)

### C/N=C(\CP(C)C)C(N)=O

{"conformer": "1", "shape": "N2-C3-C4-P5 82°; C3-C4-P5-C6 67°; N2-C3-C8-N9 -7°; C3-C8-N9-H22 174°", "energy_above_the_lowest_kj_per_mol": 0.00}
{"conformer": "2", "shape": "N2-C3-C4-P5 92°; C3-C4-P5-C6 -51°; N2-C3-C8-N9 -13°; C3-C8-N9-H22 11°", "energy_above_the_lowest_kj_per_mol": 0.77}
{"conformer": "3", "shape": "N2-C3-C4-P5 -98°; C3-C4-P5-C6 84°; N2-C3-C8-N9 10°; C3-C8-N9-H22 -7°", "energy_above_the_lowest_kj_per_mol": 6.98}

### C/N=C(/CP(C)C)NC(C)=O

{"conformer": "1", "shape": "N2-C3-C4-P5 104°; C3-C4-P5-C6 -87°; N2-C3-N8-C9 174°; C3-N8-C9-C10 176°", "energy_above_the_lowest_kj_per_mol": 0.00}
{"conformer": "2", "shape": "N2-C3-C4-P5 89°; C3-C4-P5-C6 -56°; N2-C3-N8-C9 174°; C3-N8-C9-C10 178°", "energy_above_the_lowest_kj_per_mol": 1.75}
{"conformer": "3", "shape": "N2-C3-C4-P5 -11°; C3-C4-P5-C6 177°; N2-C3-N8-C9 -175°; C3-N8-C9-C10 178°", "energy_above_the_lowest_kj_per_mol": 6.69}
{"conformer": "4", "shape": "N2-C3-C4-P5 92°; C3-C4-P5-C6 78°; N2-C3-N8-C9 157°; C3-N8-C9-C10 -175°", "energy_above_the_lowest_kj_per_mol": 7.95}
{"conformer": "5", "shape": "N2-C3-C4-P5 -107°; C3-C4-P5-C6 167°; N2-C3-N8-C9 -166°; C3-N8-C9-C10 5°", "energy_above_the_lowest_kj_per_mol": 12.04}

### C/N=C(\CP(C)C)NC(C)=O

{"conformer": "1", "shape": "N2-C3-C4-P5 82°; C3-C4-P5-C6 71°; N2-C3-N8-C9 168°; C3-N8-C9-C10 -179°", "energy_above_the_lowest_kj_per_mol": 0.00}
{"conformer": "2", "shape": "N2-C3-C4-P5 -81°; C3-C4-P5-C6 -170°; N2-C3-N8-C9 -170°; C3-N8-C9-C10 173°", "energy_above_the_lowest_kj_per_mol": 0.02}
{"conformer": "3", "shape": "N2-C3-C4-P5 107°; C3-C4-P5-C6 162°; N2-C3-N8-C9 175°; C3-N8-C9-C10 -179°", "energy_above_the_lowest_kj_per_mol": 2.26}
{"conformer": "4", "shape": "N2-C3-C4-P5 84°; C3-C4-P5-C6 74°; N2-C3-N8-C9 -3°; C3-N8-C9-C10 3°", "energy_above_the_lowest_kj_per_mol": 8.67}
{"conformer": "5", "shape": "N2-C3-C4-P5 98°; C3-C4-P5-C6 60°; N2-C3-N8-C9 -2°; C3-N8-C9-C10 0°", "energy_above_the_lowest_kj_per_mol": 10.32}

### C/N=C(/CP(C)C)Oc1ccccc1

{"conformer": "1", "shape": "N2-C3-C4-P5 90°; C3-C4-P5-C6 -51°; N2-C3-O8-C9 137°; C3-O8-C9-C10 -39°", "energy_above_the_lowest_kj_per_mol": 0.00}
{"conformer": "2", "shape": "N2-C3-C4-P5 -100°; C3-C4-P5-C6 76°; N2-C3-O8-C9 -158°; C3-O8-C9-C10 -115°", "energy_above_the_lowest_kj_per_mol": 0.40}
{"conformer": "3", "shape": "N2-C3-C4-P5 107°; C3-C4-P5-C6 83°; N2-C3-O8-C9 -61°; C3-O8-C9-C10 161°", "energy_above_the_lowest_kj_per_mol": 3.99}
{"conformer": "4", "shape": "N2-C3-C4-P5 92°; C3-C4-P5-C6 -57°; N2-C3-O8-C9 80°; C3-O8-C9-C10 -178°", "energy_above_the_lowest_kj_per_mol": 4.10}

### C/N=C(\CP(C)C)Oc1ccccc1

{"conformer": "1", "shape": "N2-C3-C4-P5 94°; C3-C4-P5-C6 56°; N2-C3-O8-C9 -1°; C3-O8-C9-C10 108°", "energy_above_the_lowest_kj_per_mol": 0.00}
{"conformer": "2", "shape": "N2-C3-C4-P5 92°; C3-C4-P5-C6 49°; N2-C3-O8-C9 2°; C3-O8-C9-C10 64°", "energy_above_the_lowest_kj_per_mol": 0.51}
{"conformer": "3", "shape": "N2-C3-C4-P5 85°; C3-C4-P5-C6 174°; N2-C3-O8-C9 -6°; C3-O8-C9-C10 118°", "energy_above_the_lowest_kj_per_mol": 1.67}
{"conformer": "4", "shape": "N2-C3-C4-P5 100°; C3-C4-P5-C6 56°; N2-C3-O8-C9 -2°; C3-O8-C9-C10 -66°", "energy_above_the_lowest_kj_per_mol": 2.36}
{"conformer": "5", "shape": "N2-C3-C4-P5 109°; C3-C4-P5-C6 -71°; N2-C3-O8-C9 0°; C3-O8-C9-C10 80°", "energy_above_the_lowest_kj_per_mol": 6.03}

### C/N=C(/CP(C)C)c1ccc(C)cc1

{"conformer": "1", "shape": "N2-C3-C4-P5 97°; C3-C4-P5-C6 -179°; N2-C3-C8-C9 -64°", "energy_above_the_lowest_kj_per_mol": 0.00}
{"conformer": "2", "shape": "N2-C3-C4-P5 89°; C3-C4-P5-C6 -77°; N2-C3-C8-C9 61°", "energy_above_the_lowest_kj_per_mol": 0.04}
{"conformer": "3", "shape": "N2-C3-C4-P5 100°; C3-C4-P5-C6 -176°; N2-C3-C8-C9 116°", "energy_above_the_lowest_kj_per_mol": 0.07}
{"conformer": "4", "shape": "N2-C3-C4-P5 -101°; C3-C4-P5-C6 73°; N2-C3-C8-C9 61°", "energy_above_the_lowest_kj_per_mol": 0.08}
{"conformer": "5", "shape": "N2-C3-C4-P5 -96°; C3-C4-P5-C6 -64°; N2-C3-C8-C9 53°", "energy_above_the_lowest_kj_per_mol": 1.28}